**Computed reaction enthalpies from bond strengths (gas phase, 298.15 K, bond dissociation enthalpies in kJ/mol, ±2 kJ/mol)**

CC(=O)OC1COC(C(N)=O)C1 + O → NC(=O)C1CC(O)CO1 + CC(=O)O; broken C-O in CC(=O)OC1COC(C(N)=O)C1 376, O-H in O 496; formed C-O in NC(=O)C1CC(O)CO1 398, O-H in CC(=O)O 457; ΔH 872 - 855 = 17 kJ/mol